**Calculated enthalpies of homolysis (gas phase, 298.15 K, some bonds left out, ±0.02 eV)**

COc1ccc(N2CC2CN)cc1

{"bond": "C-O", "radicals_formed": "[CH3] (methyl radical) + NCC1CN1c1ccc([O])cc1", "enthalpy_of_homolysis_ev": 2.611}
{"bond": "C-N", "radicals_formed": "[CH2]C1CN1c1ccc(OC)cc1 + [NH2] (amino radical)", "enthalpy_of_homolysis_ev": 3.682}
{"bond": "C-H", "radicals_formed": "COc1ccc(N2CC2[CH]N)cc1 + [H] (hydrogen atom)", "enthalpy_of_homolysis_ev": 3.883}
{"bond": "C-C", "radicals_formed": "COc1ccc(N2[CH]C2)cc1 + [CH2]N", "enthalpy_of_homolysis_ev": 3.914}
{"bond": "C-N", "radicals_formed": "COc1cc[c]cc1 + NCC1C[N]1", "enthalpy_of_homolysis_ev": 4.179}
{"bond": "C-H", "radicals_formed": "[CH2]Oc1ccc(N2CC2CN)cc1 + [H] (hydrogen atom)", "enthalpy_of_homolysis_ev": 4.213}
{"bond": "N-H", "radicals_formed": "COc1ccc(N2CC2C[NH])cc1 + [H] (hydrogen atom)", "enthalpy_of_homolysis_ev": 4.390}
{"bond": "C-O", "radicals_formed": "C[O] (methoxy radical) + NCC1CN1c1cc[c]cc1", "enthalpy_of_homolysis_ev": 4.393}
{"bond": "C-H", "radicals_formed": "COc1ccc(N2C[C]2CN)cc1 + [H] (hydrogen atom)", "enthalpy_of_homolysis_ev": 4.518}
{"bond": "C-H", "radicals_formed": "COc1ccc(N2[CH]C2CN)cc1 + [H] (hydrogen atom)", "enthalpy_of_homolysis_ev": 4.520}
{"bond": "C-H", "radicals_formed": "COc1[c]cc(N2CC2CN)cc1 + [H] (hydrogen atom)", "enthalpy_of_homolysis_ev": 4.876}
{"bond": "C-H", "radicals_formed": "COc1c[c]c(N2CC2CN)cc1 + [H] (hydrogen atom)", "enthalpy_of_homolysis_ev": 4.919}

COc1ccc(N2CC2CO)cc1

{"bond": "C-O", "radicals_formed": "[CH3] (methyl radical) + [O]c1ccc(N2CC2CO)cc1", "enthalpy_of_homolysis_ev": 2.644}
{"bond": "C-H", "radicals_formed": "COc1ccc(N2CC2[CH]O)cc1 + [H] (hydrogen atom)", "enthalpy_of_homolysis_ev": 3.998}
{"bond": "C-O", "radicals_formed": "[CH2]C1CN1c1ccc(OC)cc1 + [OH] (hydroxyl radical)", "enthalpy_of_homolysis_ev": 4.074}
{"bond": "C-C", "radicals_formed": "COc1ccc(N2[CH]C2)cc1 + [CH2]O", "enthalpy_of_homolysis_ev": 4.120}
{"bond": "C-N", "radicals_formed": "COc1cc[c]cc1 + OCC1C[N]1", "enthalpy_of_homolysis_ev": 4.200}
{"bond": "C-H", "radicals_formed": "[CH2]Oc1ccc(N2CC2CO)cc1 + [H] (hydrogen atom)", "enthalpy_of_homolysis_ev": 4.219}
{"bond": "C-O", "radicals_formed": "C[O] (methoxy radical) + OCC1CN1c1cc[c]cc1", "enthalpy_of_homolysis_ev": 4.401}
{"bond": "C-H", "radicals_formed": "COc1ccc(N2C[C]2CO)cc1 + [H] (hydrogen atom)", "enthalpy_of_homolysis_ev": 4.538}
{"bond": "C-H", "radicals_formed": "COc1ccc(N2[CH]C2CO)cc1 + [H] (hydrogen atom)", "enthalpy_of_homolysis_ev": 4.552}
{"bond": "O-H", "radicals_formed": "COc1ccc(N2CC2C[O])cc1 + [H] (hydrogen atom)", "enthalpy_of_homolysis_ev": 4.668}
{"bond": "C-H", "radicals_formed": "COc1c[c]c(N2CC2CO)cc1 + [H] (hydrogen atom)", "enthalpy_of_homolysis_ev": 4.923}
{"bond": "C-H", "radicals_formed": "COc1[c]cc(N2CC2CO)cc1 + [H] (hydrogen atom)", "enthalpy_of_homolysis_ev": 4.970}

CP(C)C1CN1S

{"bond": "N-S", "radicals_formed": "CP(C)C1C[N]1 + [SH] (sulfanyl radical)", "enthalpy_of_homolysis_ev": 2.481}
{"bond": "C-P", "radicals_formed": "[CH3] (methyl radical) + C[P]C1CN1S", "enthalpy_of_homolysis_ev": 3.241}
{"bond": "S-H", "radicals_formed": "CP(C)C1CN1[S] + [H] (hydrogen atom)", "enthalpy_of_homolysis_ev": 3.294}
{"bond": "C-P", "radicals_formed": "C[P]C + SN1[CH]C1", "enthalpy_of_homolysis_ev": 3.379}
{"bond": "C-H", "radicals_formed": "CP(C)[C]1CN1S + [H] (hydrogen atom)", "enthalpy_of_homolysis_ev": 4.190}
{"bond": "C-H", "radicals_formed": "[CH2]P(C)C1CN1S + [H] (hydrogen atom)", "enthalpy_of_homolysis_ev": 4.270}
{"bond": "C-H", "radicals_formed": "CP(C)C1[CH]N1S + [H] (hydrogen atom)", "enthalpy_of_homolysis_ev": 4.461}

CP(C)N1CC1

{"bond": "N-P", "radicals_formed": "C[P]C + C1C[N]1", "enthalpy_of_homolysis_ev": 3.109}
{"bond": "C-P", "radicals_formed": "[CH3] (methyl radical) + C[P]N1CC1", "enthalpy_of_homolysis_ev": 3.141}
{"bond": "C-H", "radicals_formed": "[CH2]P(C)N1CC1 + [H] (hydrogen atom)", "enthalpy_of_homolysis_ev": 4.290}
{"bond": "C-H", "radicals_formed": "CP(C)N1[CH]C1 + [H] (hydrogen atom)", "enthalpy_of_homolysis_ev": 4.478}

CP(C)N1CC1C1CC1

{"bond": "C-P", "radicals_formed": "[CH3] (methyl radical) + C[P]N1CC1C1CC1", "enthalpy_of_homolysis_ev": 3.144}
{"bond": "N-P", "radicals_formed": "C[P]C + C1CC1C1C[N]1", "enthalpy_of_homolysis_ev": 3.189}
{"bond": "C-H", "radicals_formed": "[CH2]P(C)N1CC1C1CC1 + [H] (hydrogen atom)", "enthalpy_of_homolysis_ev": 4.340}
{"bond": "C-H", "radicals_formed": "CP(C)N1C[C]1C1CC1 + [H] (hydrogen atom)", "enthalpy_of_homolysis_ev": 4.431}
{"bond": "C-H", "radicals_formed": "CP(C)N1[CH]C1C1CC1 + [H] (hydrogen atom)", "enthalpy_of_homolysis_ev": 4.502}
{"bond": "C-C", "radicals_formed": "CP(C)N1[CH]C1 + [CH]1CC1", "enthalpy_of_homolysis_ev": 4.558}
{"bond": "C-H", "radicals_formed": "CP(C)N1CC1[C]1CC1 + [H] (hydrogen atom)", "enthalpy_of_homolysis_ev": 4.604}
{"bond": "C-H", "radicals_formed": "CP(C)N1CC1C1[CH]C1 + [H] (hydrogen atom)", "enthalpy_of_homolysis_ev": 4.729}

CP(C)N1CC1CC#N

{"bond": "C-P", "radicals_formed": "[CH3] (methyl radical) + C[P]N1CC1CC#N", "enthalpy_of_homolysis_ev": 3.163}
{"bond": "N-P", "radicals_formed": "C[P]C + N#CCC1C[N]1", "enthalpy_of_homolysis_ev": 3.226}
{"bond": "C-C", "radicals_formed": "CP(C)N1[CH]C1 + [CH2]C#N", "enthalpy_of_homolysis_ev": 3.843}
{"bond": "C-H", "radicals_formed": "CP(C)N1CC1[CH]C#N + [H] (hydrogen atom)", "enthalpy_of_homolysis_ev": 3.981}
{"bond": "C-H", "radicals_formed": "[CH2]P(C)N1CC1CC#N + [H] (hydrogen atom)", "enthalpy_of_homolysis_ev": 4.301}
{"bond": "C-H", "radicals_formed": "CP(C)N1[CH]C1CC#N + [H] (hydrogen atom)", "enthalpy_of_homolysis_ev": 4.454}
{"bond": "C-H", "radicals_formed": "CP(C)N1C[C]1CC#N + [H] (hydrogen atom)", "enthalpy_of_homolysis_ev": 4.492}
{"bond": "C-C", "radicals_formed": "[CH2]C1CN1P(C)C + [C]#N", "enthalpy_of_homolysis_ev": 5.157}

CP(C)N1CC1c1cccs1

{"bond": "C-P", "radicals_formed": "[CH3] (methyl radical) + C[P]N1CC1c1cccs1", "enthalpy_of_homolysis_ev": 3.140}
{"bond": "N-P", "radicals_formed": "C[P]C + c1csc(C2C[N]2)c1", "enthalpy_of_homolysis_ev": 3.187}
{"bond": "C-H", "radicals_formed": "CP(C)N1C[C]1c1cccs1 + [H] (hydrogen atom)", "enthalpy_of_homolysis_ev": 4.047}
{"bond": "C-H", "radicals_formed": "[CH2]P(C)N1CC1c1cccs1 + [H] (hydrogen atom)", "enthalpy_of_homolysis_ev": 4.296}
{"bond": "C-H", "radicals_formed": "CP(C)N1[CH]C1c1cccs1 + [H] (hydrogen atom)", "enthalpy_of_homolysis_ev": 4.518}
{"bond": "C-C", "radicals_formed": "CP(C)N1[CH]C1 + [c]1cccs1", "enthalpy_of_homolysis_ev": 4.909}
{"bond": "C-H", "radicals_formed": "CP(C)N1CC1c1c[c]cs1 + [H] (hydrogen atom)", "enthalpy_of_homolysis_ev": 4.994}
{"bond": "C-H", "radicals_formed": "CP(C)N1CC1c1[c]ccs1 + [H] (hydrogen atom)", "enthalpy_of_homolysis_ev": 5.045}
{"bond": "C-H", "radicals_formed": "CP(C)N1CC1c1cc[c]s1 + [H] (hydrogen atom)", "enthalpy_of_homolysis_ev": 5.061}

CS(=O)(=O)C1CN1c1ccc([N+](=O)[O-])cc1

{"bond": "C-S", "radicals_formed": "[CH3] (methyl radical) + O=[N+]([O-])c1ccc(N2CC2[S](=O)=O)cc1", "enthalpy_of_homolysis_ev": 3.144}
{"bond": "C-S", "radicals_formed": "C[S](=O)=O + O=[N+]([O-])c1ccc(N2[CH]C2)cc1", "enthalpy_of_homolysis_ev": 3.222}
{"bond": "C-N", "radicals_formed": "CS(=O)(=O)C1C[N]1 + O=[N+]([O-])c1cc[c]cc1", "enthalpy_of_homolysis_ev": 4.114}
{"bond": "C-H", "radicals_formed": "CS(=O)(=O)[C]1CN1c1ccc([N+](=O)[O-])cc1 + [H] (hydrogen atom)", "enthalpy_of_homolysis_ev": 4.457}
{"bond": "C-H", "radicals_formed": "CS(=O)(=O)C1[CH]N1c1ccc([N+](=O)[O-])cc1 + [H] (hydrogen atom)", "enthalpy_of_homolysis_ev": 4.518}
{"bond": "C-H", "radicals_formed": "[CH2]S(=O)(=O)C1CN1c1ccc([N+](=O)[O-])cc1 + [H] (hydrogen atom)", "enthalpy_of_homolysis_ev": 4.525}
{"bond": "C-H", "radicals_formed": "CS(=O)(=O)C1CN1c1[c]cc([N+](=O)[O-])cc1 + [H] (hydrogen atom)", "enthalpy_of_homolysis_ev": 5.011}
{"bond": "C-H", "radicals_formed": "CS(=O)(=O)C1CN1c1c[c]c([N+](=O)[O-])cc1 + [H] (hydrogen atom)", "enthalpy_of_homolysis_ev": 5.023}